Relaxed molecules, computed positions (bohr). Atoms in the order of the SMILES, hydrogens last

# C=CC(=O)OCNC(C)=O

atom x y z
C1 -0.903 -3.409 -6.362
C2 0.151 -1.427 -5.227
C3 -1.007 -0.339 -2.928
O4 -2.889 -1.121 -1.891
O5 0.313 1.667 -2.104
C6 -0.752 2.872 0.096
N7 -0.584 1.349 2.298
C8 1.444 1.517 3.902
C9 1.483 -0.399 6.010
O10 3.078 3.108 3.658
H11 -2.607 -4.239 -5.600
H12 -0.093 -4.218 -8.051
H13 1.848 -0.528 -5.918
H14 -2.712 3.319 -0.305
H15 0.383 4.552 0.370
H16 -1.780 -0.116 2.438
H17 -0.246 -1.501 6.129
H18 3.072 -1.667 5.699
H19 1.803 0.585 7.784

# C=C[C@@H](N)C[C@@H](C=C)C(=O)O

atom x y z
C1 5.523 -4.282 0.039
C2 3.358 -3.533 1.081
C3 2.226 -0.929 0.870
N4 3.702 0.922 -0.538
C5 -0.413 -1.116 -0.291
C6 -1.888 1.360 -0.205
C7 -4.388 1.098 -1.537
C8 -5.088 2.509 -3.496
C9 -2.414 2.113 2.502
O10 -2.719 0.672 4.239
O11 -2.582 4.636 2.773
H12 6.194 -6.197 0.271
H13 6.685 -3.012 -1.062
H14 2.258 -4.872 2.178
H15 2.015 -0.199 2.793
H16 4.044 0.270 -2.306
H17 5.405 1.183 0.290
H18 -1.488 -2.578 0.688
H19 -0.228 -1.702 -2.262
H20 -0.798 2.869 -1.080
H21 -5.635 -0.364 -0.822
H22 -3.872 3.980 -4.230
H23 -6.893 2.232 -4.410
H24 -3.005 4.937 4.521